Computed conformers of N/C(=N\O)[C@@H]1OCC[C@@](N)(Cl)O1 (isolated molecules, atoms numbered as in the SMILES, hydrogens last, machine-learned potential, ±0.4 kJ/mol)

conformer: shape | energy above the lowest (kJ/mol)
1: H13-N1-C2-N3 17°; C2-N3-O4-H15 -179°; N1-C2-C5-O6 49°; C8-C9-N10-H21 64°; C2 on C5 equatorial; N10 on C9 equatorial; Cl11 on C9 axial | 0.0
2: H13-N1-C2-N3 155°; C2-N3-O4-H15 -178°; N1-C2-C5-O6 49°; C8-C9-N10-H21 -65°; C2 on C5 equatorial; N10 on C9 equatorial; Cl11 on C9 axial | 3.9
3: H13-N1-C2-N3 17°; C2-N3-O4-H15 -180°; N1-C2-C5-O6 46°; C8-C9-N10-H21 -68°; C2 on C5 equatorial; N10 on C9 equatorial; Cl11 on C9 axial | 17.5
4: H13-N1-C2-N3 -155°; C2-N3-O4-H15 178°; N1-C2-C5-O6 70°; C8-C9-N10-H21 64°; C2 on C5 equatorial; N10 on C9 equatorial; Cl11 on C9 axial | 18.6